## Computed binding of pairs of molecules (isolated molecules, best geometry found, against the relaxed molecules far apart, ±0.004 eV)

pair: energy gained on contact (eV) | closest contact
CO[C@@H](O)CN with pyrrole (c1cc[nH]c1): 0.042 | O···H 1.97 Å
C=C[C@@H]1C=CC1 with furan (c1ccoc1): 0.115 | H···O 2.70 Å
CS[C@@H](C)N=O with benzene (c1ccccc1): 0.169 | H···H 2.77 Å
C[P@@H]S with methyl formate (COC=O): 0.175 | H···O 2.48 Å
C=C(O)CF with chlorobenzene (Clc1ccccc1): 0.184 | H···C 2.90 Å
ammonia (N) with dimethyl sulfone (CS(C)(=O)=O): 0.274 | H···O 2.22 Å

25
CO[C@@H](O)CN and c1cc[nH]c1, energy gained on contact 0.042 eV
C 1.11 2.08 0.96
O 0.53 0.83 1.29
C 1.47 -0.21 1.46
O 0.86 -1.22 2.20
C 1.87 -0.83 0.14
N 2.91 -1.82 0.38
H 1.60 2.05 -0.02
H 1.84 2.37 1.71
H 0.30 2.80 0.93
H 2.35 0.19 1.97
H 0.66 -0.87 3.08
H 0.96 -1.22 -0.32
H 2.27 -0.05 -0.51
H 2.53 -2.59 0.92
H 3.24 -2.21 -0.49
C -2.55 0.14 -2.56
C -3.57 -0.24 -1.65
C -3.03 -0.19 -0.39
N -1.73 0.22 -0.50
C -1.43 0.42 -1.81
H -2.63 0.21 -3.63
H -4.58 -0.53 -1.89
H -3.47 -0.40 0.58
H -1.08 0.34 0.26
H -0.45 0.74 -2.11

23
C=C[C@@H]1C=CC1 and c1ccoc1, energy gained on contact 0.115 eV
C 2.90 -0.31 2.25
C 2.34 0.60 1.46
C 1.29 0.31 0.44
C 1.53 0.87 -0.96
C 0.46 1.68 -0.93
C 0.04 1.26 0.46
H 2.61 -1.35 2.19
H 3.65 -0.04 2.98
H 2.65 1.64 1.53
H 1.02 -0.74 0.46
H 2.31 0.67 -1.69
H 0.04 2.37 -1.64
H 0.09 2.04 1.22
H -0.91 0.74 0.53
C -1.44 -1.70 -1.15
C -2.16 -0.68 -1.86
C -3.11 -0.23 -1.00
O -3.04 -0.89 0.18
C -2.01 -1.78 0.07
H -0.61 -2.28 -1.51
H -1.98 -0.33 -2.86
H -3.88 0.52 -1.08
H -1.82 -2.39 0.93

25
CS[C@@H](C)N=O and c1ccccc1, energy gained on contact 0.169 eV
C -1.48 -1.43 0.34
S -1.26 -1.34 -1.45
C -1.44 0.44 -1.67
C -1.04 0.82 -3.08
N -2.89 0.68 -1.49
O -3.17 1.11 -0.39
H -0.70 -0.87 0.85
H -1.40 -2.49 0.60
H -2.46 -1.06 0.63
H -0.88 0.97 -0.89
H 0.01 0.62 -3.24
H -1.63 0.26 -3.80
H -1.22 1.89 -3.24
C 1.49 -0.49 2.69
C 1.09 0.82 2.42
C 1.23 1.34 1.14
C 1.77 0.56 0.12
C 2.17 -0.75 0.39
C 2.03 -1.27 1.67
H 1.38 -0.90 3.68
H 0.66 1.42 3.21
H 0.92 2.35 0.93
H 1.88 0.96 -0.87
H 2.59 -1.36 -0.40
H 2.35 -2.28 1.88